**Computed electron affinities of radicals (gas phase, 298.15 K, ±2 kJ/mol)**

| radical | anion | electron affinity (kJ/mol) |
| --- | --- | --- |
| C=CC=C([CH]C#N)C=O | C=CC=C(C=O)[CH-]C#N | 219 |
| C=CC=C([CH]C(C)=O)C=O | C=CC=C(C=O)[CH-]C(C)=O | 215 |
| [CH2]C(=O)CC(C=O)=CC=C | C=CC=C(C=O)CC([CH2-])=O | 207 |